Bond dissociation enthalpy by substituent, computed (isolated molecules, 298.15 K, from a machine-learned potential, ±0.6 kcal/mol)

substituent	molecule	product	bond dissociation enthalpy (kcal/mol)
vinyl	C=Cc1cc2cccc(C(=O)O)c2[nH]1	C=CC1=Cc2cccc(C(=O)O)c2[N]1 + [H]	100.4
formyl	O=Cc1cc2cccc(C(=O)O)c2[nH]1	O=CC1=Cc2cccc(C(=O)O)c2[N]1 + [H]	103.2
trifluoromethyl	O=C(O)c1cccc2cc(C(F)(F)F)[nH]c12	O=C(O)c1cccc2c1[N]C(C(F)(F)F)=C2 + [H]	102.2
dimethylamino	CN(C)c1cc2cccc(C(=O)O)c2[nH]1	CN(C)C1=Cc2cccc(C(=O)O)c2[N]1 + [H]	89.3
acetamido	CC(=O)Nc1cc2cccc(C(=O)O)c2[nH]1	CC(=O)NC1=Cc2cccc(C(=O)O)c2[N]1 + [H]	94.3
H	O=C(O)c1cccc2cc[nH]c12	O=C(O)c1cccc2c1[N]C=C2 + [H]	101.6
nitro	O=C(O)c1cccc2cc([N+](=O)[O-])[nH]c12	O=C(O)c1cccc2c1[N]C([N+](=O)[O-])=C2 + [H]	103.3
ethyl	CCc1cc2cccc(C(=O)O)c2[nH]1	CCC1=Cc2cccc(C(=O)O)c2[N]1 + [H]	100.1
methoxycarbonyl	COC(=O)c1cc2cccc(C(=O)O)c2[nH]1	COC(=O)C1=Cc2cccc(C(=O)O)c2[N]1 + [H]	104.7
tert-butyl	CC(C)(C)c1cc2cccc(C(=O)O)c2[nH]1	CC(C)(C)C1=Cc2cccc(C(=O)O)c2[N]1 + [H]	100.0
cyclopropyl	O=C(O)c1cccc2cc(C3CC3)[nH]c12	O=C(O)c1cccc2c1[N]C(C1CC1)=C2 + [H]	97.9
cyano	N#Cc1cc2cccc(C(=O)O)c2[nH]1	N#CC1=Cc2cccc(C(=O)O)c2[N]1 + [H]	102.7
acetoxy	CC(=O)Oc1cc2cccc(C(=O)O)c2[nH]1	CC(=O)OC1=Cc2cccc(C(=O)O)c2[N]1 + [H]	97.0
phenyl	O=C(O)c1cccc2cc(-c3ccccc3)[nH]c12	O=C(O)c1cccc2c1[N]C(c1ccccc1)=C2 + [H]	99.1
chloro	O=C(O)c1cccc2cc(Cl)[nH]c12	O=C(O)c1cccc2c1[N]C(Cl)=C2 + [H]	98.4
bromo	O=C(O)c1cccc2cc(Br)[nH]c12	O=C(O)c1cccc2c1[N]C(Br)=C2 + [H]	98.8
carboxy	O=C(O)c1cc2cccc(C(=O)O)c2[nH]1	O=C(O)C1=Cc2cccc(C(=O)O)c2[N]1 + [H]	104.8
amino	Nc1cc2cccc(C(=O)O)c2[nH]1	NC1=Cc2cccc(C(=O)O)c2[N]1 + [H]	91.1
methoxy	COc1cc2cccc(C(=O)O)c2[nH]1	COC1=Cc2cccc(C(=O)O)c2[N]1 + [H]	91.8
methylthio	CSc1cc2cccc(C(=O)O)c2[nH]1	CSC1=Cc2cccc(C(=O)O)c2[N]1 + [H]	98.4
fluoro	O=C(O)c1cccc2cc(F)[nH]c12	O=C(O)c1cccc2c1[N]C(F)=C2 + [H]	95.2
methylsulfonyl	CS(=O)(=O)c1cc2cccc(C(=O)O)c2[nH]1	CS(=O)(=O)C1=Cc2cccc(C(=O)O)c2[N]1 + [H]	101.7
mercapto	O=C(O)c1cccc2cc(S)[nH]c12	O=C(O)c1cccc2c1[N]C(S)=C2 + [H]	97.0
methyl	Cc1cc2cccc(C(=O)O)c2[nH]1	CC1=Cc2cccc(C(=O)O)c2[N]1 + [H]	94.0
acetyl	CC(=O)c1cc2cccc(C(=O)O)c2[nH]1	CC(=O)C1=Cc2cccc(C(=O)O)c2[N]1 + [H]	102.4
ethynyl	C#Cc1cc2cccc(C(=O)O)c2[nH]1	C#CC1=Cc2cccc(C(=O)O)c2[N]1 + [H]	102.1
isopropyl	CC(C)c1cc2cccc(C(=O)O)c2[nH]1	CC(C)C1=Cc2cccc(C(=O)O)c2[N]1 + [H]	100.0
hydroxy	O=C(O)c1cccc2cc(O)[nH]c12	O=C(O)c1cccc2c1[N]C(O)=C2 + [H]	91.3
aminomethyl	NCc1cc2cccc(C(=O)O)c2[nH]1	NCC1=Cc2cccc(C(=O)O)c2[N]1 + [H]	100.6
hydroxymethyl	O=C(O)c1cccc2cc(CO)[nH]c12	O=C(O)c1cccc2c1[N]C(CO)=C2 + [H]	100.7

substituent	molecule	product	bond dissociation enthalpy (kcal/mol)
carboxy	CC(=O)CCCC(=O)O	CC(=O)CC[CH]C(=O)O + [H]	94.2
ethynyl	C#CCCCC(C)=O	C#C[CH]CCC(C)=O + [H]	89.7
mercapto	CC(=O)CCCS	CC(=O)CC[CH]S + [H]	94.3
cyano	CC(=O)CCCC#N	CC(=O)CC[CH]C#N + [H]	93.7
acetoxy	CC(=O)CCCOC(C)=O	CC(=O)CC[CH]OC(C)=O + [H]	99.6
fluoro	CC(=O)CCCF	CC(=O)CC[CH]F + [H]	100.0
methoxy	COCCCC(C)=O	CO[CH]CCC(C)=O + [H]	95.5
carbamoyl	CC(=O)CCCC(N)=O	CC(=O)CC[CH]C(N)=O + [H]	94.7
methylthio	CSCCCC(C)=O	CS[CH]CCC(C)=O + [H]	93.9
chloro	CC(=O)CCCCl	CC(=O)CC[CH]Cl + [H]	98.0
aminomethyl	CC(=O)CCCCN	CC(=O)CC[CH]CN + [H]	99.0
H	CCCC(C)=O	[CH2]CCC(C)=O + [H]	101.4
hydroxymethyl	CC(=O)CCCCO	CC(=O)CC[CH]CO + [H]	98.8
trifluoromethyl	CC(=O)CCCC(F)(F)F	CC(=O)CC[CH]C(F)(F)F + [H]	101.7
methyl	CCCCC(C)=O	C[CH]CCC(C)=O + [H]	99.0
phenyl	CC(=O)CCCc1ccccc1	CC(=O)CC[CH]c1ccccc1 + [H]	89.1
cyclopropyl	CC(=O)CCCC1CC1	CC(=O)CC[CH]C1CC1 + [H]	96.9
bromo	CC(=O)CCCBr	CC(=O)CC[CH]Br + [H]	99.2
hydroxy	CC(=O)CCCO	CC(=O)CC[CH]O + [H]	92.8
formyl	CC(=O)CCCC=O	CC(=O)CC[CH]C=O + [H]	90.7
ethyl	CCCCCC(C)=O	CC[CH]CCC(C)=O + [H]	99.0
acetamido	CC(=O)CCCNC(C)=O	CC(=O)CC[CH]NC(C)=O + [H]	92.3
methylsulfonyl	CC(=O)CCCS(C)(=O)=O	CC(=O)CC[CH]S(C)(=O)=O + [H]	100.3
methoxycarbonyl	COC(=O)CCCC(C)=O	COC(=O)[CH]CCC(C)=O + [H]	94.4
methylsulfinyl	CC(=O)CCCS(C)=O	CC(=O)CC[CH]S(C)=O + [H]	99.0
tert-butyl	CC(=O)CCCC(C)(C)C	CC(=O)CC[CH]C(C)(C)C + [H]	99.3
benzyl	CC(=O)CCCCc1ccccc1	CC(=O)CC[CH]Cc1ccccc1 + [H]	98.3
nitro	CC(=O)CCC[N+](=O)[O-]	CC(=O)CC[CH][N+](=O)[O-] + [H]	97.7
dimethylamino	CC(=O)CCCN(C)C	CC(=O)CC[CH]N(C)C + [H]	93.1
isopropyl	CC(=O)CCCC(C)C	CC(=O)CC[CH]C(C)C + [H]	99.3
acetyl	CC(=O)CCCC(C)=O	CC(=O)[CH]CCC(C)=O + [H]	91.8
amino	CC(=O)CCCN	CC(=O)CC[CH]N + [H]	91.9
vinyl	C=CCCCC(C)=O	C=C[CH]CCC(C)=O + [H]	85.6

substituent	molecule	product	bond dissociation enthalpy (kcal/mol)
methoxycarbonyl	COC(=O)c1cccc(C(=O)OC)c1	C[O] + COC(=O)c1cccc([C]=O)c1	100.9
isopropyl	COC(=O)c1cccc(C(C)C)c1	C[O] + CC(C)c1cccc([C]=O)c1	100.5
formyl	COC(=O)c1cccc(C=O)c1	C[O] + O=[C]c1cccc(C=O)c1	101.2
fluoro	COC(=O)c1cccc(F)c1	C[O] + O=[C]c1cccc(F)c1	100.9
methyl	COC(=O)c1cccc(C)c1	C[O] + Cc1cccc([C]=O)c1	100.4
methylsulfonyl	COC(=O)c1cccc(S(C)(=O)=O)c1	C[O] + CS(=O)(=O)c1cccc([C]=O)c1	101.6
hydroxymethyl	COC(=O)c1cccc(CO)c1	C[O] + O=[C]c1cccc(CO)c1	100.6
carbamoyl	COC(=O)c1cccc(C(N)=O)c1	C[O] + NC(=O)c1cccc([C]=O)c1	101.1
mercapto	COC(=O)c1cccc(S)c1	C[O] + O=[C]c1cccc(S)c1	100.7
phenyl	COC(=O)c1cccc(-c2ccccc2)c1	C[O] + O=[C]c1cccc(-c2ccccc2)c1	100.6
aminomethyl	COC(=O)c1cccc(CN)c1	C[O] + NCc1cccc([C]=O)c1	100.4
trifluoromethyl	COC(=O)c1cccc(C(F)(F)F)c1	C[O] + O=[C]c1cccc(C(F)(F)F)c1	101.4
hydroxy	COC(=O)c1cccc(O)c1	C[O] + O=[C]c1cccc(O)c1	100.7
dimethylamino	COC(=O)c1cccc(N(C)C)c1	C[O] + CN(C)c1cccc([C]=O)c1	100.2
methylthio	COC(=O)c1cccc(SC)c1	C[O] + CSc1cccc([C]=O)c1	100.5
cyclopropyl	COC(=O)c1cccc(C2CC2)c1	C[O] + O=[C]c1cccc(C2CC2)c1	100.5
carboxy	COC(=O)c1cccc(C(=O)O)c1	C[O] + O=[C]c1cccc(C(=O)O)c1	101.1
ethynyl	C#Cc1cccc(C(=O)OC)c1	C#Cc1cccc([C]=O)c1 + C[O]	100.9
cyano	COC(=O)c1cccc(C#N)c1	C[O] + N#Cc1cccc([C]=O)c1	101.7
acetamido	COC(=O)c1cccc(NC(C)=O)c1	C[O] + CC(=O)Nc1cccc([C]=O)c1	100.8
tert-butyl	COC(=O)c1cccc(C(C)(C)C)c1	C[O] + CC(C)(C)c1cccc([C]=O)c1	100.5
methoxy	COC(=O)c1cccc(OC)c1	C[O] + COc1cccc([C]=O)c1	100.5
nitro	COC(=O)c1cccc([N+](=O)[O-])c1	C[O] + O=[C]c1cccc([N+](=O)[O-])c1	101.8
vinyl	C=Cc1cccc(C(=O)OC)c1	C=Cc1cccc([C]=O)c1 + C[O]	100.6
ethyl	CCc1cccc(C(=O)OC)c1	CCc1cccc([C]=O)c1 + C[O]	100.4
amino	COC(=O)c1cccc(N)c1	C[O] + Nc1cccc([C]=O)c1	100.3
bromo	COC(=O)c1cccc(Br)c1	C[O] + O=[C]c1cccc(Br)c1	101.0
acetyl	COC(=O)c1cccc(C(C)=O)c1	C[O] + CC(=O)c1cccc([C]=O)c1	101.0
benzyl	COC(=O)c1cccc(Cc2ccccc2)c1	C[O] + O=[C]c1cccc(Cc2ccccc2)c1	100.5
acetoxy	COC(=O)c1cccc(OC(C)=O)c1	C[O] + CC(=O)Oc1cccc([C]=O)c1	100.8
chloro	COC(=O)c1cccc(Cl)c1	C[O] + O=[C]c1cccc(Cl)c1	101.0